**Bonds broken and formed, calculated (isolated molecules, 298.15 K, bond dissociation enthalpies in kJ/mol, from a machine-learned potential, ±2 kJ/mol)**

CC(=O)OC(=O)CC(=O)C(C)=O + F (hydrogen fluoride) -> CC(=O)F + CC(=O)C(=O)CC(=O)O
Broken: C-O in CC(=O)OC(=O)CC(=O)C(C)=O 384.2, F-H in F (hydrogen fluoride) 570.3
Formed: C-F in CC(=O)F 509.2, O-H in CC(=O)C(=O)CC(=O)O 466.3
ΔH = 954.5 - 975.5 = -21.0 kJ/mol